Computed positions (Å) and forces (kJ/mol/Å, ±0.9), one bond to hydrogen stretched or pressed. Atoms in the order of the SMILES, hydrogens last

molecule	bond	relaxed length (Å)	length (Å)	force on H, away from its neighbour (kJ/mol/Å)	energy above the relaxed shape (kJ/mol)
C[Si](C)(C)[C@H]1COC(=O)[C@H]1C1CCC1	C3–H20	1.092	1.311	-378.2	50.8
N#C/C(O)=C/C(=O)CCc1ccccc1	C12–H23	1.082	0.952	635.2	35.9
C[Si](C)(C)[C@H](Br)CCN	N9–H24	1.010	0.929	443.4	16.2
COC/C=C(\C)c1ccc(OC)cc1	C1–H16	1.087	1.412	-441.4	97.5

C[Si](C)(C)[C@H]1COC(=O)[C@H]1C1CCC1:

atom	x (Å)	y (Å)	z (Å)	Fx (kJ/mol/Å)	Fy (kJ/mol/Å)	Fz (kJ/mol/Å)
C1	-2.720	0.989	0.288	-0.1	4.0	2.1
Si2	-0.983	1.429	0.813	19.9	-4.6	3.2
C3	-0.892	3.244	1.247	301.7	79.6	91.8
C4	-0.487	0.438	2.319	-1.5	-1.2	-1.5
C5	0.170	1.176	-0.661	-2.5	2.3	-0.5
C6	1.662	1.360	-0.396	0.2	0.7	-0.5
O7	2.330	0.788	-1.537	-2.4	-2.3	-0.7
C8	1.500	-0.071	-2.182	3.4	1.7	0.0
O9	1.847	-0.675	-3.156	-0.7	-0.8	0.3
C10	0.166	-0.140	-1.455	1.1	0.8	1.9
C11	0.103	-1.422	-0.626	5.0	-0.3	-0.8
C12	0.148	-2.789	-1.345	-1.9	-0.7	2.1
C13	0.918	-3.344	-0.126	2.7	0.4	-3.3
C14	1.313	-1.893	0.222	-1.6	-1.3	-0.6
H15	-3.022	1.562	-0.589	-0.7	0.6	-1.6
H16	-3.429	1.208	1.087	-1.5	-0.2	0.5
H17	-2.814	-0.070	0.043	1.5	0.2	-0.1
H18	-1.564	3.478	2.074	16.4	7.6	7.6
H19	-1.172	3.871	0.400	17.0	8.7	3.0
H20	0.318	3.588	1.616	-349.7	-97.2	-106.3
H21	-0.637	-0.632	2.184	0.1	0.7	0.3
H22	-1.092	0.753	3.172	-0.4	0.2	0.8
H23	0.559	0.601	2.584	-0.6	0.7	-0.4
H24	-0.120	1.966	-1.367	0.6	-0.7	0.6
H25	1.969	2.400	-0.328	-0.6	-0.6	0.5
H26	2.001	0.825	0.493	0.1	0.2	-0.1
H27	-0.631	-0.169	-2.197	-1.6	-0.2	-1.2
H28	-0.785	-1.386	0.006	-2.7	0.0	2.1
H29	0.786	-2.738	-2.226	0.8	0.2	-0.3
H30	-0.803	-3.247	-1.609	0.7	0.0	0.1
H31	0.239	-3.757	0.618	-1.2	-0.6	1.0
H32	1.719	-4.055	-0.313	-1.2	1.1	0.0
H33	1.351	-1.604	1.270	0.1	0.6	0.0
H34	2.256	-1.627	-0.258	-0.4	0.2	-0.1

N#C/C(O)=C/C(=O)CCc1ccccc1:

atom	x (Å)	y (Å)	z (Å)	Fx (kJ/mol/Å)	Fy (kJ/mol/Å)	Fz (kJ/mol/Å)
N1	-1.341	-4.197	-1.162	0.2	-1.2	-0.8
C2	-1.629	-3.209	-0.635	0.4	1.5	0.2
C3	-1.969	-1.959	-0.001	-1.0	1.0	1.5
O4	-2.645	-2.086	1.130	-0.4	1.7	1.1
C5	-1.595	-0.778	-0.554	0.3	-1.8	-0.2
C6	-1.913	0.466	0.128	-0.4	-0.4	-0.3
O7	-2.545	0.465	1.191	-0.2	0.3	0.4
C8	-1.408	1.763	-0.443	-0.2	0.7	-0.1
C9	-0.131	2.198	0.301	1.0	-0.9	-3.5
C10	0.949	1.155	0.205	-0.3	-0.4	1.0
C11	1.172	0.264	1.253	0.7	6.9	-12.3
C12	2.108	-0.757	1.131	-89.4	388.0	-465.9
C13	2.836	-0.899	-0.044	-4.7	10.4	-8.4
C14	2.628	-0.009	-1.094	2.4	-0.5	-1.2
C15	1.692	1.010	-0.968	-0.3	-2.2	4.0
H16	-2.792	-1.156	1.446	0.7	-1.7	-1.4
H17	-1.026	-0.775	-1.469	0.1	0.2	-0.3
H18	-2.185	2.515	-0.312	-0.6	0.7	-0.2
H19	-1.196	1.648	-1.506	0.4	-0.3	0.9
H20	0.211	3.140	-0.126	-0.1	1.0	0.0
H21	-0.383	2.379	1.345	-0.9	0.2	2.1
H22	0.601	0.367	2.168	-0.2	-1.0	1.5
H23	2.248	-1.361	1.854	93.3	-402.4	482.6
H24	3.562	-1.693	-0.142	0.0	-0.7	0.6
H25	3.197	-0.107	-2.008	-0.6	0.3	0.5
H26	1.535	1.702	-1.786	-0.2	0.7	-1.6

C[Si](C)(C)[C@H](Br)CCN:

atom	x (Å)	y (Å)	z (Å)	Fx (kJ/mol/Å)	Fy (kJ/mol/Å)	Fz (kJ/mol/Å)
C1	-1.892	1.058	-0.852	3.1	0.1	-1.7
Si2	-1.252	-0.541	-0.121	0.4	1.5	1.4
C3	-1.861	-0.731	1.632	3.3	-0.3	-0.1
C4	-1.795	-1.974	-1.178	-0.2	0.6	-3.4
C5	0.633	-0.428	-0.117	-0.2	-1.1	-0.3
Br6	1.343	-2.162	0.508	-0.3	-0.1	0.0
C7	1.221	0.691	0.729	-0.6	-1.9	3.7
C8	2.714	0.898	0.519	-8.0	2.4	-5.5
N9	2.972	1.296	-0.865	-414.1	47.3	103.0
H10	-1.646	1.918	-0.228	0.1	0.4	0.3
H11	-2.978	1.023	-0.951	-2.5	0.1	-0.2
H12	-1.475	1.233	-1.845	-0.8	-0.3	1.4
H13	-1.448	-1.628	2.093	-0.3	-0.1	-0.4
H14	-1.575	0.125	2.244	-0.3	0.5	0.5
H15	-2.948	-0.807	1.655	-2.7	-0.2	0.0
H16	-1.382	-1.898	-2.186	-0.6	0.2	1.7
H17	-2.882	-1.994	-1.265	0.0	0.1	0.3
H18	-1.470	-2.923	-0.755	0.8	-1.7	0.6
H19	1.021	-0.346	-1.133	-0.3	0.1	0.4
H20	0.702	1.618	0.458	0.3	0.5	-0.1
H21	1.015	0.509	1.786	-0.2	-0.1	-1.4
H22	3.231	-0.042	0.702	2.0	-1.3	-0.1
H23	3.081	1.622	1.254	-0.4	0.7	-0.8
H24	3.877	1.225	-1.064	430.0	-42.7	-100.0
H25	2.715	2.264	-1.006	-8.6	-4.6	0.5

COC/C=C(\C)c1ccc(OC)cc1:

atom	x (Å)	y (Å)	z (Å)	Fx (kJ/mol/Å)	Fy (kJ/mol/Å)	Fz (kJ/mol/Å)
C1	-3.932	-0.406	2.051	-153.6	-11.2	317.5
O2	-3.621	-1.760	1.807	-19.5	22.5	34.7
C3	-3.018	-1.948	0.537	6.3	5.4	-6.9
C4	-1.628	-1.393	0.497	-0.3	1.5	-1.1
C5	-1.119	-0.505	-0.373	1.4	0.2	1.1
C6	-1.892	0.061	-1.533	-0.9	0.0	-1.9
C7	0.285	-0.047	-0.237	-0.4	-0.7	1.4
C8	0.908	0.045	1.018	-1.8	-0.6	1.2
C9	2.218	0.460	1.143	-1.0	-0.4	2.4
C10	2.958	0.805	0.010	2.0	1.6	-2.2
O11	4.238	1.204	0.237	-3.6	-1.0	0.9
C12	4.998	1.585	-0.891	3.6	1.8	0.5
C13	2.361	0.739	-1.243	0.4	-0.6	1.3
C14	1.034	0.321	-1.351	1.6	0.2	1.8
H15	-3.037	0.221	2.054	-7.8	-0.4	28.2
H16	-4.549	-0.345	3.320	192.6	-14.8	-396.9
H17	-4.626	-0.021	1.296	-14.8	-2.8	24.8
H18	-3.655	-1.522	-0.242	-0.7	-0.3	-2.1
H19	-2.989	-3.028	0.395	-2.1	0.9	1.3
H20	-0.983	-1.778	1.279	0.3	-0.7	0.0
H21	-2.960	-0.108	-1.435	-0.1	-0.1	-0.7
H22	-1.718	1.134	-1.617	0.0	0.0	0.4
H23	-1.574	-0.392	-2.473	-0.3	0.3	1.3
H24	0.344	-0.191	1.911	1.2	0.5	-1.6
H25	2.689	0.542	2.113	0.2	-0.3	0.2
H26	5.117	0.754	-1.588	-0.3	-0.8	-0.5
H27	5.970	1.880	-0.510	-1.4	-0.8	-1.4
H28	4.539	2.429	-1.410	-0.3	0.3	-0.2
H29	2.904	1.004	-2.136	0.5	0.1	-0.6
H30	0.593	0.274	-2.336	-1.3	0.3	-2.6